# Computed tautomeric equilibria (gas phase, 298.15 K, from a machine-learned potential, ±0.4 kcal/mol)

| tautomer A | tautomer B | ΔH (A to B) (kcal/mol) | ΔG (A to B) (kcal/mol) |
| --- | --- | --- | --- |
| O=CC(=O)C1CC1 | O=CC(O)=C1CC1 | 14.0 | 14.4 |
| O=CC(=O)C1CO1 | O=CC(O)=C1CO1 | 7.5 | 8.1 |
| Nc1cc[nH]c(=O)c1 | N=C1C=CNC(=O)C1 | 12.4 | 11.9 |
| Nc1cc[nH]c(=O)c1 | NC1=CC=NC(=O)C1 | 20.2 | 19.3 |
| Nc1cc[nH]c(=O)c1 | NC1=CC(=O)N=CC1 | 20.9 | 20.2 |
| Nc1cc[nH]c(=O)c1 | N=C1CC=NC(=O)C1 | 26.6 | 26.0 |